**Acidities (calculated, isolated molecules, 298.15 K, ±2 kJ/mol)**

OCC(Cl)Cc1ccccc1

ion formed: atom, deprotonation enthalpy (kJ/mol)
[O-]CC(Cl)Cc1ccccc1: O, 1515.3

OCC(Cl)c1ccc(F)cc1

[O-]CC(Cl)c1ccc(F)cc1: O, 1510.5

OCC(Cl)c1ccco1

[O-]CC(Cl)c1ccco1: O, 1521.2

OCC(S)Cl

OCC([S-])Cl: S, 1389.8